Proton affinities, computed (gas phase, 298.15 K, ±0.5 kcal/mol):

**O=C1CCC(O)CC1S**

{"ion_formed": "OC1CCC(=[OH+])C(S)C1", "atom": "O", "proton_affinity_kcal_per_mol": 205.1}
{"ion_formed": "O=C1CCC(O)CC1[SH2+]", "atom": "S", "proton_affinity_kcal_per_mol": 198.4}
{"ion_formed": "O=C1CCC([OH2+])CC1S", "atom": "O", "proton_affinity_kcal_per_mol": 193.6}

**CCC1CCCC(S)O1**

{"ion_formed": "CCC1CCCC(S)[OH+]1", "atom": "O", "proton_affinity_kcal_per_mol": 202.6}

**O=Cc1cnno1**

{"ion_formed": "O=Cc1c[nH+]no1", "atom": "N", "proton_affinity_kcal_per_mol": 185.0}
{"ion_formed": "O=Cc1cn[nH+]o1", "atom": "N", "proton_affinity_kcal_per_mol": 177.5}
{"ion_formed": "[OH+]=Cc1cnno1", "atom": "O", "proton_affinity_kcal_per_mol": 176.2}